Calculated enthalpies of homolysis (gas phase, 298.15 K, from a machine-learned potential, ±2 kJ/mol)

C=CC(CCO)OC(=O)CO

{"bond": "C-H", "radicals_formed": "[CH]=CC(CCO)OC(=O)CO + [H] (hydrogen atom)", "enthalpy_of_homolysis_kj_per_mol": 467.4}
{"bond": "C-H", "radicals_formed": "C=[C]C(CCO)OC(=O)CO + [H] (hydrogen atom)", "enthalpy_of_homolysis_kj_per_mol": 460.8}
{"bond": "O-H", "radicals_formed": "C=CC(CCO)OC(=O)C[O] + [H] (hydrogen atom)", "enthalpy_of_homolysis_kj_per_mol": 458.5}
{"bond": "O-H", "radicals_formed": "C=CC(CC[O])OC(=O)CO + [H] (hydrogen atom)", "enthalpy_of_homolysis_kj_per_mol": 449.1}
{"bond": "C-O", "radicals_formed": "C=CC([O])CCO + O=[C]CO", "enthalpy_of_homolysis_kj_per_mol": 431.8}
{"bond": "C-C", "radicals_formed": "[CH]=C (vinyl radical) + O=C(CO)O[CH]CCO", "enthalpy_of_homolysis_kj_per_mol": 427.9}
{"bond": "C-H", "radicals_formed": "C=CC([CH]CO)OC(=O)CO + [H] (hydrogen atom)", "enthalpy_of_homolysis_kj_per_mol": 419.4}
{"bond": "C-O", "radicals_formed": "[CH2]CC(C=C)OC(=O)CO + [OH] (hydroxyl radical)", "enthalpy_of_homolysis_kj_per_mol": 406.7}
{"bond": "C-H", "radicals_formed": "C=CC(C[CH]O)OC(=O)CO + [H] (hydrogen atom)", "enthalpy_of_homolysis_kj_per_mol": 402.1}
{"bond": "C-C", "radicals_formed": "C=CC(CCO)O[C]=O + [CH2]O", "enthalpy_of_homolysis_kj_per_mol": 381.6}
{"bond": "C-O", "radicals_formed": "[CH2]C(=O)OC(C=C)CCO + [OH] (hydroxyl radical)", "enthalpy_of_homolysis_kj_per_mol": 379.4}
{"bond": "C-C", "radicals_formed": "[CH2]C(C=C)OC(=O)CO + [CH2]O", "enthalpy_of_homolysis_kj_per_mol": 378.1}
{"bond": "C-H", "radicals_formed": "C=C[C](CCO)OC(=O)CO + [H] (hydrogen atom)", "enthalpy_of_homolysis_kj_per_mol": 365.0}
{"bond": "C-H", "radicals_formed": "C=CC(CCO)OC(=O)[CH]O + [H] (hydrogen atom)", "enthalpy_of_homolysis_kj_per_mol": 352.7}
{"bond": "C-O", "radicals_formed": "C=C[CH]CCO + [O]C(=O)CO", "enthalpy_of_homolysis_kj_per_mol": 342.6}
{"bond": "C-C", "radicals_formed": "C=C[CH]OC(=O)CO + [CH2]CO", "enthalpy_of_homolysis_kj_per_mol": 326.0}

C=CC(CCO)OC(=O)CS(C)(=O)=O

{"bond": "C-H", "radicals_formed": "[CH]=CC(CCO)OC(=O)CS(C)(=O)=O + [H] (hydrogen atom)", "enthalpy_of_homolysis_kj_per_mol": 467.9}
{"bond": "C-H", "radicals_formed": "C=[C]C(CCO)OC(=O)CS(C)(=O)=O + [H] (hydrogen atom)", "enthalpy_of_homolysis_kj_per_mol": 459.2}
{"bond": "O-H", "radicals_formed": "C=CC(CC[O])OC(=O)CS(C)(=O)=O + [H] (hydrogen atom)", "enthalpy_of_homolysis_kj_per_mol": 448.7}
{"bond": "C-O", "radicals_formed": "C=CC([O])CCO + CS(=O)(=O)C[C]=O", "enthalpy_of_homolysis_kj_per_mol": 439.8}
{"bond": "C-H", "radicals_formed": "[CH2]S(=O)(=O)CC(=O)OC(C=C)CCO + [H] (hydrogen atom)", "enthalpy_of_homolysis_kj_per_mol": 438.6}
{"bond": "C-H", "radicals_formed": "C=CC(CCO)OC(=O)[CH]S(C)(=O)=O + [H] (hydrogen atom)", "enthalpy_of_homolysis_kj_per_mol": 429.3}
{"bond": "C-C", "radicals_formed": "[CH]=C (vinyl radical) + CS(=O)(=O)CC(=O)O[CH]CCO", "enthalpy_of_homolysis_kj_per_mol": 422.3}
{"bond": "C-H", "radicals_formed": "C=CC([CH]CO)OC(=O)CS(C)(=O)=O + [H] (hydrogen atom)", "enthalpy_of_homolysis_kj_per_mol": 420.3}
{"bond": "C-O", "radicals_formed": "[CH2]CC(C=C)OC(=O)CS(C)(=O)=O + [OH] (hydroxyl radical)", "enthalpy_of_homolysis_kj_per_mol": 407.2}
{"bond": "C-C", "radicals_formed": "C=CC(CCO)O[C]=O + [CH2]S(C)(=O)=O", "enthalpy_of_homolysis_kj_per_mol": 400.8}
{"bond": "C-H", "radicals_formed": "C=CC(C[CH]O)OC(=O)CS(C)(=O)=O + [H] (hydrogen atom)", "enthalpy_of_homolysis_kj_per_mol": 400.2}
{"bond": "C-C", "radicals_formed": "[CH2]C(C=C)OC(=O)CS(C)(=O)=O + [CH2]O", "enthalpy_of_homolysis_kj_per_mol": 383.4}
{"bond": "C-H", "radicals_formed": "C=C[C](CCO)OC(=O)CS(C)(=O)=O + [H] (hydrogen atom)", "enthalpy_of_homolysis_kj_per_mol": 369.1}
{"bond": "C-O", "radicals_formed": "C=C[CH]CCO + CS(=O)(=O)CC([O])=O", "enthalpy_of_homolysis_kj_per_mol": 348.7}
{"bond": "C-C", "radicals_formed": "C=C[CH]OC(=O)CS(C)(=O)=O + [CH2]CO", "enthalpy_of_homolysis_kj_per_mol": 334.0}
{"bond": "C-S", "radicals_formed": "C=CC(CCO)OC(=O)C[S](=O)=O + [CH3] (methyl radical)", "enthalpy_of_homolysis_kj_per_mol": 315.0}
{"bond": "C-S", "radicals_formed": "[CH2]C(=O)OC(C=C)CCO + C[S](=O)=O", "enthalpy_of_homolysis_kj_per_mol": 280.7}

C=CC(CCO)OC(=O)Cc1ccc(C#N)cc1

{"bond": "C-C", "radicals_formed": "C=CC(CCO)OC(=O)Cc1cc[c]cc1 + [C]#N", "enthalpy_of_homolysis_kj_per_mol": 559.1}
{"bond": "C-H", "radicals_formed": "C=CC(CCO)OC(=O)Cc1c[c]c(C#N)cc1 + [H] (hydrogen atom)", "enthalpy_of_homolysis_kj_per_mol": 479.2}
{"bond": "C-H", "radicals_formed": "C=CC(CCO)OC(=O)Cc1[c]cc(C#N)cc1 + [H] (hydrogen atom)", "enthalpy_of_homolysis_kj_per_mol": 475.6}
{"bond": "C-H", "radicals_formed": "[CH]=CC(CCO)OC(=O)Cc1ccc(C#N)cc1 + [H] (hydrogen atom)", "enthalpy_of_homolysis_kj_per_mol": 468.7}
{"bond": "C-H", "radicals_formed": "C=[C]C(CCO)OC(=O)Cc1ccc(C#N)cc1 + [H] (hydrogen atom)", "enthalpy_of_homolysis_kj_per_mol": 459.9}
{"bond": "O-H", "radicals_formed": "C=CC(CC[O])OC(=O)Cc1ccc(C#N)cc1 + [H] (hydrogen atom)", "enthalpy_of_homolysis_kj_per_mol": 449.0}
{"bond": "C-O", "radicals_formed": "C=CC([O])CCO + N#Cc1ccc(C[C]=O)cc1", "enthalpy_of_homolysis_kj_per_mol": 430.3}
{"bond": "C-C", "radicals_formed": "[CH]=C (vinyl radical) + N#Cc1ccc(CC(=O)O[CH]CCO)cc1", "enthalpy_of_homolysis_kj_per_mol": 428.6}
{"bond": "C-H", "radicals_formed": "C=CC([CH]CO)OC(=O)Cc1ccc(C#N)cc1 + [H] (hydrogen atom)", "enthalpy_of_homolysis_kj_per_mol": 421.0}
{"bond": "C-C", "radicals_formed": "[CH2]C(=O)OC(C=C)CCO + N#Cc1cc[c]cc1", "enthalpy_of_homolysis_kj_per_mol": 416.4}
{"bond": "C-O", "radicals_formed": "[CH2]CC(C=C)OC(=O)Cc1ccc(C#N)cc1 + [OH] (hydroxyl radical)", "enthalpy_of_homolysis_kj_per_mol": 406.3}
{"bond": "C-H", "radicals_formed": "C=CC(C[CH]O)OC(=O)Cc1ccc(C#N)cc1 + [H] (hydrogen atom)", "enthalpy_of_homolysis_kj_per_mol": 401.5}
{"bond": "C-C", "radicals_formed": "[CH2]C(C=C)OC(=O)Cc1ccc(C#N)cc1 + [CH2]O", "enthalpy_of_homolysis_kj_per_mol": 381.3}
{"bond": "C-H", "radicals_formed": "C=C[C](CCO)OC(=O)Cc1ccc(C#N)cc1 + [H] (hydrogen atom)", "enthalpy_of_homolysis_kj_per_mol": 373.7}
{"bond": "C-H", "radicals_formed": "C=CC(CCO)OC(=O)[CH]c1ccc(C#N)cc1 + [H] (hydrogen atom)", "enthalpy_of_homolysis_kj_per_mol": 355.7}
{"bond": "C-C", "radicals_formed": "C=CC(CCO)O[C]=O + [CH2]c1ccc(C#N)cc1", "enthalpy_of_homolysis_kj_per_mol": 338.5}
{"bond": "C-O", "radicals_formed": "C=C[CH]CCO + N#Cc1ccc(CC([O])=O)cc1", "enthalpy_of_homolysis_kj_per_mol": 336.0}
{"bond": "C-C", "radicals_formed": "C=C[CH]OC(=O)Cc1ccc(C#N)cc1 + [CH2]CO", "enthalpy_of_homolysis_kj_per_mol": 328.9}